Calculated conformers (gas phase, atoms numbered as in the SMILES, hydrogens last, ±0.1 kcal/mol)

**FC(F)(F)OCOc1nnon1**

conformer: shape | energy above the lowest (kcal/mol)
1: F1-C2-O5-C6 -61°; C2-O5-C6-O7 84°; O5-C6-O7-C8 73°; C6-O7-C8-N9 -179° | 0.00
2: F1-C2-O5-C6 58°; C2-O5-C6-O7 82°; O5-C6-O7-C8 69°; C6-O7-C8-N9 14° | 0.75
3: F1-C2-O5-C6 176°; C2-O5-C6-O7 -91°; O5-C6-O7-C8 -178°; C6-O7-C8-N9 -179° | 1.03
4: F1-C2-O5-C6 -63°; C2-O5-C6-O7 157°; O5-C6-O7-C8 -75°; C6-O7-C8-N9 177° | 1.52
5: F1-C2-O5-C6 64°; C2-O5-C6-O7 -162°; O5-C6-O7-C8 73°; C6-O7-C8-N9 13° | 2.26

**FC(F)(F)OCS[C@@]1(C[C@H]2CCO[C@@H]3NCCC[C@H]23)CCNO1**

1: F1-C2-O5-C6 -61°; C2-O5-C6-S7 -180°; O5-C6-S7-C8 89°; C6-S7-C8-C9 80°; S7-C8-C9-C10 178° | 0.00
2: F1-C2-O5-C6 -57°; C2-O5-C6-S7 -97°; O5-C6-S7-C8 135°; C6-S7-C8-C9 65°; S7-C8-C9-C10 61° | 1.08
3: F1-C2-O5-C6 -176°; C2-O5-C6-S7 -171°; O5-C6-S7-C8 73°; C6-S7-C8-C9 -116°; S7-C8-C9-C10 62° | 1.49
4: F1-C2-O5-C6 61°; C2-O5-C6-S7 -173°; O5-C6-S7-C8 90°; C6-S7-C8-C9 79°; S7-C8-C9-C10 166° | 3.07
5: F1-C2-O5-C6 177°; C2-O5-C6-S7 167°; O5-C6-S7-C8 -82°; C6-S7-C8-C9 171°; S7-C8-C9-C10 -74° | 7.29

**FC(F)(F)OCSc1nnsn1**

1: F1-C2-O5-C6 179°; C2-O5-C6-S7 179°; O5-C6-S7-C8 -77°; C6-S7-C8-N9 -10° | 0.00
2: F1-C2-O5-C6 -179°; C2-O5-C6-S7 100°; O5-C6-S7-C8 173°; C6-S7-C8-N9 -180° | 1.56
3: F1-C2-O5-C6 -180°; C2-O5-C6-S7 -180°; O5-C6-S7-C8 -180°; C6-S7-C8-N9 180° | 1.98
4: F1-C2-O5-C6 -179°; C2-O5-C6-S7 -179°; O5-C6-S7-C8 -179°; C6-S7-C8-N9 -1° | 2.32

**FC(F)(F)OCc1cc[nH]c1**

1: F1-C2-O5-C6 58°; C2-O5-C6-C7 174°; O5-C6-C7-C8 -75° | 0.00
2: F1-C2-O5-C6 178°; C2-O5-C6-C7 -112°; O5-C6-C7-C8 77° | 0.62
3: F1-C2-O5-C6 -165°; C2-O5-C6-C7 -69°; O5-C6-C7-C8 -71° | 0.67

**FC(F)(F)OCc1cncnc1**

1: F1-C2-O5-C6 60°; C2-O5-C6-C7 -180°; O5-C6-C7-C8 87° | 0.00
2: F1-C2-O5-C6 -180°; C2-O5-C6-C7 -178°; O5-C6-C7-C8 -141° | 0.33
3: F1-C2-O5-C6 178°; C2-O5-C6-C7 -89°; O5-C6-C7-C8 117° | 0.58

**FC(F)(F)O/N=C/c1ccc(/N=N/c2ccnnn2)cc1**

1: F1-C2-O5-N6 180°; C2-O5-N6-C7 -179°; N6-C7-C8-C9 -178°; C10-C11-N12-N13 -1°; N12-N13-C14-C15 16° | 0.00
2: F1-C2-O5-N6 180°; C2-O5-N6-C7 -179°; N6-C7-C8-C9 2°; C10-C11-N12-N13 -1°; N12-N13-C14-C15 15° | 0.05
3: F1-C2-O5-N6 60°; C2-O5-N6-C7 178°; N6-C7-C8-C9 -2°; C10-C11-N12-N13 3°; N12-N13-C14-C15 -141° | 1.34
4: F1-C2-O5-N6 61°; C2-O5-N6-C7 -180°; N6-C7-C8-C9 1°; C10-C11-N12-N13 174°; N12-N13-C14-C15 141° | 1.58